Enthalpies of isomers (computed, gas phase, 298.15 K, ±0.011 eV):

**C9H15BF3NO2S**

isomer                                              enthalpy above the lowest of these (eV)
N[C@@H]1[C@H](C(F)(F)F)SC[C@]2(B(O)O)CCC[C@@H]12    0.196
N[C@@H]1[C@@H](C(F)(F)F)SC[C@]2(B(O)O)CCC[C@@H]12   0.135
N[C@@H]1[C@@H](C(F)(F)F)SC[C@@]2(B(O)O)CCC[C@@H]12  0.130
N[C@@H]1[C@H](C(F)(F)F)SC[C@@]2(B(O)O)CCC[C@@H]12   0.000

**C8H13O4P**

isomer                           enthalpy above the lowest of these (eV)
CP(C)C(=O)/C=C\[C@@H](O)CC(=O)O  0.015
CP(C)C(=O)/C=C/[C@@H](O)CC(=O)O  0.000

**C12H16FN3O5S**

isomer                                               enthalpy above the lowest of these (eV)
CO[C@@H](C(C)C)[C@H](C)OC(=O)c1nnc(/C(F)=N\OC=O)s1   0.077
CO[C@@H](C(C)C)[C@@H](C)OC(=O)c1nnc(/C(F)=N\OC=O)s1  0.047
CO[C@@H](C(C)C)[C@@H](C)OC(=O)c1nnc(/C(F)=N/OC=O)s1  0.022
CO[C@@H](C(C)C)[C@H](C)OC(=O)c1nnc(/C(F)=N/OC=O)s1   0.000

**C5H10OS2**

isomer                  enthalpy above the lowest of these (eV)
CS[C@@H]1CO[C@@H](S)C1  0.003
CS[C@@H]1CO[C@H](S)C1   0.000

**C15H17N**

isomer                                enthalpy above the lowest of these (eV)
C=CC[C@H]1C=C[C@H](c2ccc(N)cc2)C=C1   0.012
C=CC[C@H]1C=C[C@@H](c2ccc(N)cc2)C=C1  0.000

**C4H11BN2O2**

isomer                    enthalpy above the lowest of these (eV)
CN(C)[C@@H]1C[N@]1B(O)O   0.000
CN(C)[C@@H]1C[N@@]1B(O)O  0.000